Bond lengths and angles of C=C[C@H](OC(=O)CC(F)(F)F)B(O)O (calculated, gas phase, atoms numbered as in the SMILES, hydrogens last):

bond	length (Å)
C1=C2	1.333
C2-C3	1.496
C3-O4	1.456
O4-C5	1.330
C5=O6	1.206
C5-C7	1.509
C7-C8	1.510
C8-F9	1.336
C8-F10	1.334
C8-F11	1.337
C3-B12	1.600
B12-O13	1.358
B12-O14	1.358
C1-H15	1.080
C1-H16	1.082
C2-H17	1.084
C3-H18	1.091
C7-H19	1.087
C7-H20	1.086
O13-H21	0.960
O14-H22	0.959

angle	value (degrees)
C1-C2-C3	123.2
C2-C3-O4	110.4
C2-C3-B12	113.8
O4-C3-B12	111.2
C3-O4-C5	114.0
O4-C5-O6	124.2
O4-C5-C7	111.7
O6-C5-C7	124.1
C5-C7-C8	112.1
C7-C8-F9	111.7
C7-C8-F10	112.3
C7-C8-F11	110.2
F9-C8-F10	107.4
F9-C8-F11	107.5